# Bonds broken and formed, computed (isolated molecules, 298.15 K, bond dissociation enthalpies in kJ/mol, machine-learned potential, ±2 kJ/mol)

CC(=O)CC=[N+](C)[O-] + C → CCC(C)=O + C=[N+](C)[O-]; broken C-C in CC(=O)CC=[N+](C)[O-] 428.6, C-H in C 438.0; formed C-C in CCC(C)=O 353.8, C-H in C=[N+](C)[O-] 478.7; ΔH 866.6 - 832.5 = 34.1 kJ/mol